**Bonds broken and formed, calculated (gas phase, 298.15 K, bond dissociation enthalpies in kJ/mol, ±3 kJ/mol)**

O=C(O)C1CCN(c2ccccc2)C1 + CCl (chloromethane) -> C (methane) + O=C(O)C1CCN(c2ccccc2Cl)C1: ΔH -7.8 kJ/mol
  broken: H-C in O=C(O)C1CCN(c2ccccc2)C1 470.4, C-Cl in CCl (chloromethane) 349.7
  formed: H-C in C (methane) 438.0, C-Cl in O=C(O)C1CCN(c2ccccc2Cl)C1 389.9